Relaxed molecules, calculated positions (Å). Atoms in the order of the SMILES, hydrogens last

C[S@@](=O)C(=C=O)Cc1ccc(F)cc1:

23
C[S@@](=O)C(=C=O)Cc1ccc(F)cc1
C 2.416 0.310 0.447
S 1.913 1.525 1.672
O 1.867 2.815 0.948
C 0.221 1.006 1.879
C -0.092 0.644 3.105
O -0.346 0.306 4.185
C -0.790 1.240 0.781
C -0.861 0.137 -0.249
C -0.788 0.438 -1.607
C -0.865 -0.564 -2.570
C -1.019 -1.870 -2.149
F -1.092 -2.846 -3.067
C -1.098 -2.209 -0.809
C -1.016 -1.195 0.136
H 2.333 -0.686 0.877
H 1.791 0.407 -0.438
H 3.452 0.539 0.207
H -0.514 2.181 0.300
H -1.772 1.392 1.232
H -0.658 1.466 -1.918
H -0.804 -0.343 -3.625
H -1.218 -3.244 -0.524
H -1.065 -1.446 1.188

CN(C)[C@@H]1CCN1:

19
CN(C)[C@@H]1CCN1
C -2.149 0.157 0.265
N -0.903 -0.535 0.527
C -0.740 -1.668 -0.365
C 0.208 0.377 0.522
C 0.858 0.933 -0.778
C 2.193 0.719 -0.044
N 1.502 -0.224 0.865
H -2.198 0.569 -0.755
H -2.275 0.975 0.972
H -2.981 -0.536 0.387
H -1.501 -2.412 -0.136
H 0.242 -2.107 -0.210
H -0.843 -1.392 -1.424
H -0.065 1.210 1.180
H 0.744 0.253 -1.619
H 0.600 1.945 -1.075
H 2.533 1.633 0.448
H 3.018 0.281 -0.602
H 1.756 -0.177 1.842

COc1ccc(-c2ncccc2B(O)O)cc1:

29
COc1ccc(-c2ncccc2B(O)O)cc1
C 1.250 -3.368 -3.514
O 0.098 -2.600 -3.219
C 0.121 -1.869 -2.076
C -1.032 -1.131 -1.804
C -1.102 -0.352 -0.663
C -0.030 -0.288 0.234
C -0.115 0.501 1.487
N 0.264 -0.171 2.585
C 0.150 0.439 3.765
C -0.356 1.723 3.918
C -0.704 2.424 2.775
C -0.570 1.834 1.513
B -0.798 2.762 0.264
O -0.315 2.546 -0.990
O -1.473 3.928 0.485
C 1.107 -1.045 -0.041
C 1.197 -1.824 -1.191
H 1.438 -4.110 -2.737
H 2.129 -2.731 -3.631
H 1.040 -3.870 -4.452
H -1.861 -1.193 -2.494
H -2.008 0.202 -0.453
H 0.472 -0.134 4.624
H -0.450 2.160 4.902
H -1.064 3.441 2.843
H 0.102 1.688 -1.096
H -1.518 4.458 -0.313
H 1.927 -1.027 0.661
H 2.096 -2.390 -1.377

CC[C@@H]1CC[C@@H](c2ccc(C#N)cc2)C1=O:

31
CC[C@@H]1CC[C@@H](c2ccc(C#N)cc2)C1=O
C -4.188 0.753 1.865
C -3.240 -0.202 1.157
C -1.858 0.396 0.946
C -1.760 1.595 0.002
C -0.301 1.579 -0.460
C -0.022 0.098 -0.713
C 1.409 -0.359 -0.787
C 2.469 0.539 -0.676
C 3.785 0.103 -0.754
C 4.054 -1.252 -0.943
C 5.412 -1.707 -1.026
N 6.508 -2.074 -1.098
C 3.002 -2.161 -1.058
C 1.693 -1.714 -0.985
C -0.867 -0.605 0.364
O -0.782 -1.765 0.680
H -5.165 0.296 2.014
H -3.795 1.032 2.844
H -4.334 1.669 1.292
H -3.133 -1.126 1.726
H -3.650 -0.481 0.182
H -1.438 0.680 1.920
H -2.039 2.534 0.476
H -2.426 1.441 -0.852
H -0.121 2.200 -1.336
H 0.334 1.944 0.349
H -0.519 -0.182 -1.651
H 2.277 1.593 -0.537
H 4.602 0.805 -0.671
H 3.216 -3.210 -1.206
H 0.881 -2.422 -1.065

C=C[C@@H](OC)O/C=C/OC:

22
C=C[C@@H](OC)O/C=C/OC
C -0.885 -1.308 -2.308
C -1.007 -0.080 -1.814
C -1.532 0.237 -0.447
O -1.668 -0.938 0.284
C -2.335 -0.736 1.520
O -0.706 1.181 0.218
C 0.603 0.765 0.358
C 1.569 1.684 0.337
O 2.896 1.473 0.535
C 3.267 0.124 0.726
H -0.504 -1.465 -3.307
H -1.160 -2.173 -1.723
H -0.730 0.788 -2.398
H -2.494 0.755 -0.510
H -1.761 -0.082 2.174
H -2.445 -1.713 1.979
H -3.323 -0.298 1.357
H 0.751 -0.292 0.522
H 1.342 2.726 0.171
H 4.345 0.115 0.844
H 2.794 -0.285 1.622
H 2.984 -0.482 -0.137

C[Si](C)(C)CC(=O)NC[C@@H]1CO1:

29
C[Si](C)(C)CC(=O)NC[C@@H]1CO1
C 2.424 2.389 0.987
Si 1.669 1.051 -0.074
C 0.122 1.689 -0.905
C 2.886 0.451 -1.347
C 1.189 -0.386 1.062
C 0.320 -1.373 0.336
O 0.724 -2.015 -0.622
N -0.962 -1.469 0.782
C -1.921 -2.361 0.181
C -3.248 -1.686 -0.029
C -3.370 -0.260 -0.306
O -3.651 -0.782 1.004
H 3.305 2.021 1.515
H 2.736 3.238 0.376
H 1.717 2.757 1.731
H -0.614 2.027 -0.173
H -0.335 0.911 -1.519
H 0.352 2.534 -1.555
H 3.817 0.130 -0.878
H 2.471 -0.401 -1.883
H 3.125 1.238 -2.065
H 2.106 -0.900 1.353
H 0.710 -0.006 1.967
H -1.245 -0.962 1.601
H -2.072 -3.243 0.809
H -1.504 -2.697 -0.768
H -4.041 -2.341 -0.373
H -2.474 0.343 -0.368
H -4.237 0.104 -0.840